Calculated tautomers (isolated molecules, 298.15 K, machine-learned potential, ±0.016 eV)

tautomer A: tautomer B | ΔH (A to B) (eV) | ΔG (A to B) (eV)
CC(=O)C=CC(N)=O: C=C(O)C=CC(=N)O | 0.828 | 0.895
CC(=O)C=CC(N)=O: CC(=O)C=CC(=N)O | 0.467 | 0.501
CC(=O)C=CC(N)=O: C=C(O)C=CC(N)=O | 0.283 | 0.355
C#CCc1cc(-c2ccc(Cl)cc2)[nH]n1: C#CCc1cc(-c2ccc(Cl)cc2)n[nH]1 | -0.047 | -0.040
O=C1CC(Cc2ccccc2)CO1: OC1=CC(Cc2ccccc2)CO1 | 1.057 | 1.031